Vibrations of CC(C)[C@]1(Nc2ncno2)CCc2cc(P(C)C)ccc2C1, C17H24N3OP (calculated, isolated molecules, harmonic):

Harmonic vibrations (cm^-1): 19, 24, 49, 56, 67, 74, 107, 118, 147, 171, 187, 205, 218, 229, 239, 249, 262, 266, 273, 291, 313, 334, 345, 357, 373, 384, 411, 435, 439, 470, 494, 534, 552, 593, 610, 627, 678, 699, 719, 730, 753, 768, 772, 816, 827, 830, 868, 881, 887, 902, 909, 917, 926, 926, 936, 952, 967, 968, 972, 979, 993, 1022, 1040, 1046, 1110, 1116, 1121, 1156, 1168, 1179, 1206, 1209, 1217, 1220, 1236, 1258, 1276, 1284, 1296, 1311, 1315, 1328, 1329, 1358, 1363, 1373, 1391, 1404, 1406, 1423, 1434, 1466, 1469, 1477, 1479, 1482, 1486, 1495, 1498, 1507, 1512, 1516, 1522, 1527, 1594, 1610, 1645, 1657, 3027, 3027, 3029, 3033, 3035, 3043, 3052, 3061, 3074, 3084, 3103, 3108, 3111, 3115, 3118, 3121, 3128, 3128, 3129, 3157, 3172, 3174, 3262, 3610
Zero-point energy: 10.572 eV
Entropy at 298.15 K (vibrations below 60 cm^-1 counted as 60): 640.3 J/(mol K)
Rotational constants (GHz): 0.450, 0.140, 0.120